# Conformers (computed, isolated molecules, atoms numbered as in the SMILES, hydrogens last, machine-learned potential, ±0.1 kcal/mol)

## Sc1coc(Cc2ccccc2)n1

conformer  shape                                                   energy above the lowest (kcal/mol)
1          H14-S1-C2-C3 131°; O4-C5-C6-C7 -75°; C5-C6-C7-C8 109°   0.00
2          H14-S1-C2-C3 -178°; O4-C5-C6-C7 -77°; C5-C6-C7-C8 130°  0.39
3          H14-S1-C2-C3 -2°; O4-C5-C6-C7 -72°; C5-C6-C7-C8 -80°    0.97

## Sc1nc(-c2ccccc2)co1

conformer  shape                                 energy above the lowest (kcal/mol)
1          H13-S1-C2-N3 0°; N3-C4-C5-C6 -180°    0.00
2          H13-S1-C2-N3 -178°; N3-C4-C5-C6 180°  0.40

## Sc1nc(Br)co1

conformer  shape             energy above the lowest (kcal/mol)
1          H8-S1-C2-N3 0°    0.00
2          H8-S1-C2-N3 179°  0.50